# Conformers (computed, isolated molecules, atoms numbered as in the SMILES, hydrogens last, machine-learned potential, ±0.1 kcal/mol)

## O=C[C@@H](C[C@](Cl)(/C=N/O)n1ccnn1)c1ccnnn1

conformer: shape | energy above the lowest (kcal/mol)
1: O1-C2-C3-C4 10°; C2-C3-C4-C5 -93°; C3-C4-C5-Cl6 173°; C4-C5-C7-N8 -110°; C7-N8-O9-H26 -180° | 0.00
2: O1-C2-C3-C4 146°; C2-C3-C4-C5 -105°; C3-C4-C5-Cl6 179°; C4-C5-C7-N8 6°; C7-N8-O9-H26 175° | 2.77
3: O1-C2-C3-C4 114°; C2-C3-C4-C5 -101°; C3-C4-C5-Cl6 177°; C4-C5-C7-N8 -111°; C7-N8-O9-H26 -175° | 2.82
4: O1-C2-C3-C4 -1°; C2-C3-C4-C5 -177°; C3-C4-C5-Cl6 169°; C4-C5-C7-N8 106°; C7-N8-O9-H26 -179° | 3.12

## C=C(C)[C@@H]1C[N@@]1Cc1ccccc1

1: C1-C2-C4-C5 77°; C5-N6-C7-C8 152°; N6-C7-C8-C9 47° | 0.00
2: C1-C2-C4-C5 -37°; C5-N6-C7-C8 150°; N6-C7-C8-C9 65° | 0.07
3: C1-C2-C4-C5 -34°; C5-N6-C7-C8 154°; N6-C7-C8-C9 -133° | 0.19
4: C1-C2-C4-C5 73°; C5-N6-C7-C8 -86°; N6-C7-C8-C9 121° | 0.21

## C=CCOC(=O)c1cccc(-c2ccccc2)c1

1: C1-C2-C3-O4 118°; C2-C3-O4-C5 81°; C3-O4-C5-O6 1°; O4-C5-C7-C8 4°; C10-C11-C12-C13 144° | 0.00
2: C1-C2-C3-O4 -125°; C2-C3-O4-C5 -178°; C3-O4-C5-O6 -1°; O4-C5-C7-C8 178°; C10-C11-C12-C13 38° | 0.06
3: C1-C2-C3-O4 0°; C2-C3-O4-C5 -178°; C3-O4-C5-O6 0°; O4-C5-C7-C8 -179°; C10-C11-C12-C13 39° | 0.08
4: C1-C2-C3-O4 127°; C2-C3-O4-C5 176°; C3-O4-C5-O6 1°; O4-C5-C7-C8 0°; C10-C11-C12-C13 39° | 0.10
5: C1-C2-C3-O4 -2°; C2-C3-O4-C5 180°; C3-O4-C5-O6 -1°; O4-C5-C7-C8 0°; C10-C11-C12-C13 -38° | 0.19

## CC(C)(C)CNCCN

1: C1-C2-C5-N6 60°; C2-C5-N6-C7 179°; C5-N6-C7-C8 -173°; N6-C7-C8-N9 65°; C7-C8-N9-H26 -54° | 0.00
2: C1-C2-C5-N6 -178°; C2-C5-N6-C7 -174°; C5-N6-C7-C8 84°; N6-C7-C8-N9 62°; C7-C8-N9-H26 -54° | 0.07
3: C1-C2-C5-N6 -178°; C2-C5-N6-C7 -174°; C5-N6-C7-C8 177°; N6-C7-C8-N9 -61°; C7-C8-N9-H26 46° | 0.12
4: C1-C2-C5-N6 -64°; C2-C5-N6-C7 -103°; C5-N6-C7-C8 -169°; N6-C7-C8-N9 62°; C7-C8-N9-H26 -168° | 0.68
5: C1-C2-C5-N6 -179°; C2-C5-N6-C7 -177°; C5-N6-C7-C8 -180°; N6-C7-C8-N9 179°; C7-C8-N9-H26 59° | 1.20

## C=C/C=C/OCC(=C)C1CC1

1: C1-C2-C3-C4 -180°; C3-C4-O5-C6 0°; C4-O5-C6-C7 179°; O5-C6-C7-C8 -3°; C6-C7-C9-C10 85° | 0.00
2: C1-C2-C3-C4 -179°; C3-C4-O5-C6 0°; C4-O5-C6-C7 -74°; O5-C6-C7-C8 140°; C6-C7-C9-C10 169° | 0.13
3: C1-C2-C3-C4 179°; C3-C4-O5-C6 -7°; C4-O5-C6-C7 83°; O5-C6-C7-C8 2°; C6-C7-C9-C10 157° | 0.38
4: C1-C2-C3-C4 180°; C3-C4-O5-C6 0°; C4-O5-C6-C7 177°; O5-C6-C7-C8 121°; C6-C7-C9-C10 166° | 0.40
5: C1-C2-C3-C4 179°; C3-C4-O5-C6 -2°; C4-O5-C6-C7 73°; O5-C6-C7-C8 -141°; C6-C7-C9-C10 84° | 0.41